**Calculated electron affinities of radicals (gas phase, 298.15 K, ±0.5 kcal/mol)**

radical: anion; electron affinity (kcal/mol)
- [C]#CCC=Cc1cccc(N)c1: [C-]#CCC=Cc1cccc(N)c1; 71.8
- C#CCC=Cc1cccc([NH])c1: C#CCC=Cc1cccc([NH-])c1; 40.9
- [NH]Nc1nsc(F)n1: [NH-]Nc1nsc(F)n1; 23.6
- N[N]c1nsc(F)n1: N[N-]c1nsc(F)n1; 41.2